Calculated conformers (gas phase, atoms numbered as in the SMILES, hydrogens last, from a machine-learned potential, ±0.004 eV):

CC(=O)[C@@H]1C[C@@H]2NCC[C@H]2CN1

conformer	shape	relative energy (eV)
1	C1-C2-C4-C5 -86°; C2 on C4 equatorial; N7 on C6 equatorial; C9 on C10 equatorial	0.000
2	C1-C2-C4-C5 -41°; C2 on C4 equatorial; N7 on C6 equatorial; C9 on C10 equatorial	0.005
3	C1-C2-C4-C5 90°; C2 on C4 equatorial; N7 on C6 equatorial; C9 on C10 equatorial	0.024
4	C1-C2-C4-C5 -145°; C2 on C4 equatorial; N7 on C6 equatorial; C9 on C10 equatorial	0.040
5	C1-C2-C4-C5 103°; C2 on C4 equatorial; N7 on C6 equatorial; C9 on C10 equatorial	0.087

CC(=O)[C@@H]1C[C@H]2NCC[C@@H]2CN1

conformer	shape	relative energy (eV)
1	C1-C2-C4-C5 167°; C2 on C4 axial; N7 on C6 equatorial; C9 on C10 equatorial	0.000
2	C1-C2-C4-C5 169°; C2 on C4 axial; N7 on C6 equatorial; C9 on C10 equatorial	0.035
3	C1-C2-C4-C5 -46°	0.201
4	C1-C2-C4-C5 -80°	0.239

CC(=O)[C@@H]1C[C@@H]2OCCC[C@@H]2[C@@H]1N

conformer	shape	relative energy (eV)
1	C1-C2-C4-C5 180°; C11-C12-N13-H29 69°; C5 on C6 equatorial; C12 on C11 axial	0.000
2	C1-C2-C4-C5 -142°; C11-C12-N13-H29 -50°; C5 on C6 axial; C12 on C11 equatorial	0.035
3	C1-C2-C4-C5 -141°; C11-C12-N13-H29 170°; C5 on C6 axial; C12 on C11 equatorial	0.093
4	C1-C2-C4-C5 174°; C11-C12-N13-H29 -45°	0.095
5	C1-C2-C4-C5 -41°; C11-C12-N13-H29 177°; hydrogen bond N13-H···O3 2.26 Å	0.105

CC(=O)[C@@H]1C[C@@H]2OCCC[C@@H]2[C@H]1N

conformer	shape	relative energy (eV)
1	C1-C2-C4-C5 32°; C11-C12-N13-H29 64°; C5 on C6 equatorial; C12 on C11 axial	0.000
2	C1-C2-C4-C5 -52°; C11-C12-N13-H29 -178°; C5 on C6 equatorial; C12 on C11 axial	0.019
3	C1-C2-C4-C5 -159°; C11-C12-N13-H29 -71°; C5 on C6 equatorial; C12 on C11 axial	0.052
4	C1-C2-C4-C5 175°; C11-C12-N13-H29 66°; C5 on C6 equatorial; C12 on C11 axial	0.088
5	C1-C2-C4-C5 -59°; C11-C12-N13-H29 -59°	0.139

CC(=O)[C@@H]1C[C@@H]2c3oncc3C[C@@H]([Si](C)(C)C[N+](=O)[O-])[C@@H]21

conformer	shape	relative energy (eV)
1	C1-C2-C4-C5 -84°; C12-C13-Si14-C15 30°; C13-Si14-C17-N18 -45°; Si14-C17-N18-O19 113°	0.000
2	C1-C2-C4-C5 -20°; C12-C13-Si14-C15 -12°; C13-Si14-C17-N18 38°; Si14-C17-N18-O19 81°	0.053
3	C1-C2-C4-C5 -56°; C12-C13-Si14-C15 12°; C13-Si14-C17-N18 75°; Si14-C17-N18-O19 107°	0.059
4	C1-C2-C4-C5 -117°; C12-C13-Si14-C15 20°; C13-Si14-C17-N18 74°; Si14-C17-N18-O19 -74°	0.082
5	C1-C2-C4-C5 -12°; C12-C13-Si14-C15 170°; C13-Si14-C17-N18 -180°; Si14-C17-N18-O19 89°	0.082

CC(=O)[C@@H]1C[C@@H]2c3oncc3C[C@@H]([Si](C)(C)C[N+](=O)[O-])[C@H]21

conformer	shape	relative energy (eV)
1	C1-C2-C4-C5 -173°; C12-C13-Si14-C15 39°; C13-Si14-C17-N18 -46°; Si14-C17-N18-O19 -76°	0.000
2	C1-C2-C4-C5 -69°; C12-C13-Si14-C15 164°; C13-Si14-C17-N18 49°; Si14-C17-N18-O19 81°	0.009
3	C1-C2-C4-C5 -68°; C12-C13-Si14-C15 37°; C13-Si14-C17-N18 163°; Si14-C17-N18-O19 -97°	0.016
4	C1-C2-C4-C5 -70°; C12-C13-Si14-C15 163°; C13-Si14-C17-N18 -164°; Si14-C17-N18-O19 97°	0.018
5	C1-C2-C4-C5 176°; C12-C13-Si14-C15 -81°; C13-Si14-C17-N18 71°; Si14-C17-N18-O19 97°	0.020